Geometry of O=C(N[C@H]1C[C@@H]2CCCC[C@H]2CN1)[C@H]1CCCOC1, C15H26N2O2, computed (gas phase, Å, at the energy minimum)

45
C15H26N2O2
C -2.20 -0.97 0.20
C 4.60 1.41 -1.28
C -1.38 1.39 0.24
H 6.05 0.77 0.20
C -2.48 0.44 0.71
H -1.68 0.14 2.68
H 3.86 2.20 -1.33
C -3.30 -1.93 0.62
H -3.42 0.78 0.26
H 5.46 1.74 -1.86
C 4.01 0.13 -1.87
H -4.69 -0.16 2.27
H 2.52 1.25 0.44
O 1.46 1.29 -2.33
H 2.71 -1.38 -1.05
H 0.44 -1.25 -0.79
H -3.08 -2.94 0.27
H -0.62 2.03 -1.55
H 4.75 -0.66 -1.83
C 2.89 0.22 0.37
O 4.24 0.16 0.80
H -1.61 2.41 0.55
H -0.44 1.11 0.72
H -1.73 -1.95 -1.68
H -1.27 -1.31 0.67
H -2.84 1.46 2.58
C -0.96 0.07 -1.75
C 2.77 -0.29 -1.07
H -2.95 -0.68 -1.79
C 1.49 0.26 -1.67
H 4.99 2.08 0.75
H 2.31 -0.39 1.06
C -3.74 -0.51 2.66
H -0.95 0.16 -2.84
N 0.36 -0.42 -1.35
C -2.01 -0.95 -1.32
H -4.30 -2.59 2.43
N -1.30 1.37 -1.22
H -4.24 -1.62 0.15
C 5.03 1.16 0.16
H 3.74 0.29 -2.91
C -3.48 -1.92 2.14
C -2.63 0.44 2.22
H -2.57 -2.32 2.61
H -3.82 -0.52 3.75

Rotational constants (GHz): 0.757, 0.181, 0.167